**Bonds broken and formed, calculated (isolated molecules, 298.15 K, bond dissociation enthalpies in kJ/mol, from a machine-learned potential, ±2 kJ/mol)**

NC1CCC(C=NO)C1 + Br -> NC1CCC(Br)C1 + C=NO: ΔH 32.1 kJ/mol
  broken: C-C in NC1CCC(C=NO)C1 395.8, Br-H in Br 364.7
  formed: C-Br in NC1CCC(Br)C1 288.0, C-H in C=NO 440.4

O=C(OCc1ccccc1)C(O)F + [H][H] -> O=C(CF)OCc1ccccc1 + O: ΔH -43.2 kJ/mol
  broken: C-O in O=C(OCc1ccccc1)C(O)F 409.4, H-H in [H][H] 435.4
  formed: C-H in O=C(CF)OCc1ccccc1 391.6, O-H in O 496.4